Calculated enthalpies of isomers (isolated molecules, 298.15 K)

C12H14F3N (±1.1 kJ/mol):

isomer	ΔH relative to the lowest isomer listed (kJ/mol)
CN(C)c1cccc(/C=C/CC(F)(F)F)c1	0.0
CN(C)c1cccc(/C=C\CC(F)(F)F)c1	4.0

C6H8N2O3 (±2 kJ/mol):

isomer	ΔH relative to the lowest isomer listed (kJ/mol)
CC(=O)O[C@H](C#N)CC(N)=O	0.0
NCN(C(=O)O)c1ccco1	53.3
CC(=O)Oc1cc(CN)on1	184.1
COc1c(O)cnnc1CO	222.1
CC(=O)N[C@H]1[C@H]2[C@@H]1[C@@H]2[N+](=O)[O-]	484.4

C15H22 (±3 kJ/mol):

isomer	ΔH relative to the lowest isomer listed (kJ/mol)
CCc1cccc(/C=C/CC(C)(C)C)c1	0.0
CCC/C=C/c1cccc(C(C)(C)C)c1	8.9
C[C@H](CCc1ccccc1)CCC1CC1	65.7
c1ccc(CCCCCCC2CC2)cc1	70.5

C7H11N3O3 (±1 kJ/mol):

isomer	ΔH relative to the lowest isomer listed (kJ/mol)
C=C[C@H](N/C=C\NC(C)=O)[N+](=O)[O-]	0.0
C=C[C@H](N/C=C/NC(C)=O)[N+](=O)[O-]	8.8

C8H8N2O2S (±1 kJ/mol):

isomer	ΔH relative to the lowest isomer listed (kJ/mol)
O=C(CS)O/N=C/c1ccncc1	0.0
O=C(CS)O/N=C\c1ccncc1	9.9

C5H7NO3 (±0.8 kJ/mol):

isomer	ΔH relative to the lowest isomer listed (kJ/mol)
CC(=O)/C(CC=O)=N/O	0.0
CC(=O)/C(CC=O)=N\O	16.5

C8H12F3NO (±1 kJ/mol):

isomer	ΔH relative to the lowest isomer listed (kJ/mol)
C[C@H]1C[C@H]2CN(C(F)(F)F)C[C@H]2O1	0.0
C[C@H]1C[C@@H]2CN(C(F)(F)F)C[C@@H]2O1	0.9
C[C@H]1C[C@@H]2CN(C(F)(F)F)C[C@H]2O1	59.0
C[C@H]1C[C@H]2CN(C(F)(F)F)C[C@@H]2O1	59.3

C11H14N2O2 (±1 kJ/mol):

isomer	ΔH relative to the lowest isomer listed (kJ/mol)
CN(C)C/C=C/c1cccc([N+](=O)[O-])c1	0.0
CN(C)C/C=C\c1cccc([N+](=O)[O-])c1	6.9